Calculated positions (Å), relaxed molecules. Atoms in the order of the SMILES, hydrogens last

## COC[C@H]1N[C@@H]1Oc1ccccc1

26
COC[C@H]1N[C@@H]1Oc1ccccc1
C 0.769 -3.701 -2.426
O 0.437 -2.680 -1.512
C -0.937 -2.692 -1.199
C -1.219 -1.619 -0.188
N -0.252 -1.358 0.896
C -0.449 -0.377 -0.165
O -1.132 0.779 0.181
C -0.391 1.784 0.743
C 0.923 1.632 1.170
C 1.587 2.725 1.724
C 0.951 3.951 1.861
C -0.368 4.087 1.436
C -1.040 3.010 0.877
H 1.838 -3.637 -2.608
H 0.234 -3.573 -3.371
H 0.529 -4.687 -2.017
H -1.218 -3.670 -0.788
H -1.538 -2.520 -2.100
H -2.250 -1.559 0.136
H 0.601 -1.872 0.696
H 0.357 -0.229 -0.874
H 1.420 0.678 1.097
H 2.608 2.605 2.057
H 1.475 4.791 2.294
H -0.876 5.034 1.537
H -2.062 3.098 0.539

## CCc1cccnc1CC

23
CCc1cccnc1CC
C -1.715 -0.878 1.797
C -1.238 0.392 1.092
C 0.193 0.280 0.636
C 1.224 0.688 1.476
C 2.543 0.554 1.069
C 2.785 0.007 -0.183
N 1.817 -0.393 -1.008
C 0.544 -0.265 -0.608
C -0.487 -0.688 -1.618
C -0.853 0.470 -2.545
H -1.102 -1.078 2.675
H -2.752 -0.782 2.118
H -1.640 -1.742 1.138
H -1.321 1.238 1.776
H -1.889 0.611 0.246
H 0.989 1.114 2.443
H 3.363 0.867 1.699
H 3.798 -0.116 -0.546
H -0.060 -1.501 -2.202
H -1.381 -1.068 -1.123
H -1.283 1.300 -1.984
H 0.037 0.835 -3.053
H -1.576 0.158 -3.297